Calculated reaction enthalpies from bond strengths (gas phase, 298.15 K, bond dissociation enthalpies in kJ/mol, ±2 kJ/mol)

CC(c1nnsn1)c1nnns1 + C → CC + C(c1nnsn1)c1nnns1
Broken: C-C in CC(c1nnsn1)c1nnns1 303.6, C-H in C 438.0
Formed: C-C in CC 376.5, C-H in C(c1nnsn1)c1nnns1 344.9
ΔH = 741.6 - 721.4 = 20.2 kJ/mol